Tautomeric equilibria (calculated, gas phase, 298.15 K, ±0.03 eV):

tautomer A	tautomer B	ΔH (A to B) (eV)	ΔG (A to B) (eV)
CS(=O)(=O)C1=c2ccc(=CO)cc2N=C1	CS(=O)(=O)c1c[nH]c2cc(C=O)ccc12	-1.308	-1.310
CS(=O)(=O)C1=C2C=CC(C=O)C=C2N=C1	CS(=O)(=O)c1c[nH]c2cc(C=O)ccc12	-1.689	-1.660
CS(=O)(=O)C1=CN=C2C=C(O)C=CC12	CS(=O)(=O)c1c[nH]c2cc(O)ccc12	-1.639	-1.632
CS(=O)(=O)C1=CNC2=CC(=O)C=CC21	CS(=O)(=O)c1c[nH]c2cc(O)ccc12	-1.375	-1.365
CS(=O)(=O)C1=CN=C2CC(=O)C=CC12	CS(=O)(=O)c1c[nH]c2cc(O)ccc12	-1.469	-1.453
CS(=O)(=O)C1=CN=C2C=C(O)CC=C12	CS(=O)(=O)c1c[nH]c2cc(O)ccc12	-1.262	-1.251
CS(=O)(=O)C1=CN=C2C=C(S)C=CC12	CS(=O)(=O)c1c[nH]c2cc(S)ccc12	-1.706	-1.720
CS(=O)(=O)C1=CN=C2C=C(S)CC=C12	CS(=O)(=O)c1c[nH]c2cc(S)ccc12	-1.335	-1.341
CS(=O)(=O)c1c[nH]c2c1C=CC(=S)C2	CS(=O)(=O)c1c[nH]c2cc(S)ccc12	-0.857	-0.874
CS(=O)(=O)C1=CNC2=CC(=S)C=CC21	CS(=O)(=O)c1c[nH]c2cc(S)ccc12	-1.592	-1.623